Calculated enthalpies of homolysis (gas phase, 298.15 K, from a machine-learned potential, ±0.5 kcal/mol)

**CSc1cccc(CCCO)c1**

bond: radicals formed, enthalpy of homolysis (kcal/mol)
- C-H: CSc1[c]c(CCCO)ccc1 + hydrogen atom ([H]), 113.4
- C-H: CSc1cc[c]c(CCCO)c1 + hydrogen atom ([H]), 113.1
- C-H: CSc1[c]ccc(CCCO)c1 + hydrogen atom ([H]), 112.3
- C-H: CSc1c[c]cc(CCCO)c1 + hydrogen atom ([H]), 112.2
- O-H: CSc1cccc(CCC[O])c1 + hydrogen atom ([H]), 105.0
- C-C: CSc1c[c]ccc1 + [CH2]CCO, 103.6
- C-H: CSc1cccc(C[CH]CO)c1 + hydrogen atom ([H]), 99.9
- C-O: [CH2]CCc1cccc(SC)c1 + hydroxyl radical ([OH]), 94.9
- C-H: CSc1cccc(CC[CH]O)c1 + hydrogen atom ([H]), 94.8
- C-H: [CH2]Sc1cccc(CCCO)c1 + hydrogen atom ([H]), 93.8
- C-H: CSc1cccc([CH]CCO)c1 + hydrogen atom ([H]), 88.9
- C-C: [CH2]Cc1cccc(SC)c1 + [CH2]O, 87.6
- C-S: C[S] + OCCCc1c[c]ccc1, 86.3
- C-C: [CH2]c1cccc(SC)c1 + [CH2]CO, 78.2
- C-S: methyl radical ([CH3]) + OCCCc1cccc([S])c1, 67.1

**CSc1cccc(CCN(C)C)c1**

- C-H: CSc1cc[c]c(CCN(C)C)c1 + hydrogen atom ([H]), 113.1
- C-H: CSc1[c]ccc(CCN(C)C)c1 + hydrogen atom ([H]), 112.2
- C-H: CSc1c[c]cc(CCN(C)C)c1 + hydrogen atom ([H]), 112.1
- C-H: CSc1[c]c(CCN(C)C)ccc1 + hydrogen atom ([H]), 111.1
- C-C: CSc1c[c]ccc1 + [CH2]CN(C)C, 102.2
- C-H: [CH2]Sc1cccc(CCN(C)C)c1 + hydrogen atom ([H]), 93.5
- C-H: CSc1cccc(C[CH]N(C)C)c1 + hydrogen atom ([H]), 92.1
- C-H: [CH2]N(C)CCc1cccc(SC)c1 + hydrogen atom ([H]), 91.7
- C-H: CSc1cccc([CH]CN(C)C)c1 + hydrogen atom ([H]), 87.1
- C-S: C[S] + CN(C)CCc1c[c]ccc1, 86.1
- C-N: [CH2]Cc1cccc(SC)c1 + C[N]C, 79.4
- C-N: C[N]CCc1cccc(SC)c1 + methyl radical ([CH3]), 77.3
- C-C: [CH2]c1cccc(SC)c1 + [CH2]N(C)C, 68.8
- C-S: methyl radical ([CH3]) + CN(C)CCc1cccc([S])c1, 66.9

**CSc1cccc(CCO)c1**

- C-H: CSc1cc[c]c(CCO)c1 + hydrogen atom ([H]), 113.3
- C-H: CSc1[c]ccc(CCO)c1 + hydrogen atom ([H]), 112.6
- C-H: CSc1c[c]cc(CCO)c1 + hydrogen atom ([H]), 112.6
- C-H: CSc1[c]c(CCO)ccc1 + hydrogen atom ([H]), 112.1
- O-H: CSc1cccc(CC[O])c1 + hydrogen atom ([H]), 106.0
- C-C: CSc1c[c]ccc1 + [CH2]CO, 104.2
- C-O: [CH2]Cc1cccc(SC)c1 + hydroxyl radical ([OH]), 95.8
- C-H: CSc1cccc(C[CH]O)c1 + hydrogen atom ([H]), 95.6
- C-H: [CH2]Sc1cccc(CCO)c1 + hydrogen atom ([H]), 94.1
- C-H: CSc1cccc([CH]CO)c1 + hydrogen atom ([H]), 89.6
- C-S: C[S] + OCCc1c[c]ccc1, 86.5
- C-C: [CH2]c1cccc(SC)c1 + [CH2]O, 75.7
- C-S: methyl radical ([CH3]) + OCCc1cccc([S])c1, 67.7

**CSc1cccc(CCOC(C)=O)c1**

- C-H: CSc1cc[c]c(CCOC(C)=O)c1 + hydrogen atom ([H]), 113.4
- C-H: CSc1[c]ccc(CCOC(C)=O)c1 + hydrogen atom ([H]), 112.7
- C-H: CSc1c[c]cc(CCOC(C)=O)c1 + hydrogen atom ([H]), 112.4
- C-H: CSc1[c]c(CCOC(C)=O)ccc1 + hydrogen atom ([H]), 112.4
- C-C: CSc1c[c]ccc1 + [CH2]COC(C)=O, 104.3
- C-O: CSc1cccc(CC[O])c1 + acetyl radical (C[C]=O), 100.4
- C-H: CSc1cccc(C[CH]OC(C)=O)c1 + hydrogen atom ([H]), 100.0
- C-H: [CH2]C(=O)OCCc1cccc(SC)c1 + hydrogen atom ([H]), 98.5
- C-C: CSc1cccc(CCO[C]=O)c1 + methyl radical ([CH3]), 94.4
- C-H: [CH2]Sc1cccc(CCOC(C)=O)c1 + hydrogen atom ([H]), 94.2
- C-H: CSc1cccc([CH]COC(C)=O)c1 + hydrogen atom ([H]), 91.2
- C-O: [CH2]Cc1cccc(SC)c1 + CC([O])=O, 90.1
- C-S: C[S] + CC(=O)OCCc1c[c]ccc1, 86.6
- C-C: [CH2]c1cccc(SC)c1 + [CH2]OC(C)=O, 78.0
- C-S: methyl radical ([CH3]) + CC(=O)OCCc1cccc([S])c1, 67.5

**CSc1cccc(CCS)c1**

- C-H: CSc1cc[c]c(CCS)c1 + hydrogen atom ([H]), 113.0
- C-H: CSc1c[c]cc(CCS)c1 + hydrogen atom ([H]), 112.4
- C-H: CSc1[c]c(CCS)ccc1 + hydrogen atom ([H]), 112.1
- C-H: CSc1[c]ccc(CCS)c1 + hydrogen atom ([H]), 111.9
- C-C: CSc1c[c]ccc1 + [CH2]CS, 102.0
- C-H: CSc1cccc(C[CH]S)c1 + hydrogen atom ([H]), 93.5
- C-H: [CH2]Sc1cccc(CCS)c1 + hydrogen atom ([H]), 93.2
- C-H: CSc1cccc([CH]CS)c1 + hydrogen atom ([H]), 87.5
- S-H: CSc1cccc(CC[S])c1 + hydrogen atom ([H]), 87.0
- C-S: C[S] + SCCc1c[c]ccc1, 85.8
- C-S: [CH2]Cc1cccc(SC)c1 + sulfanyl radical ([SH]), 75.2
- C-C: [CH2]c1cccc(SC)c1 + [CH2]S, 71.5
- C-S: methyl radical ([CH3]) + [S]c1cccc(CCS)c1, 66.8

**Cc1cccc(CCBr)c1**

- C-H: Cc1cc[c]c(CCBr)c1 + hydrogen atom ([H]), 113.0
- C-H: Cc1[c]ccc(CCBr)c1 + hydrogen atom ([H]), 112.9
- C-H: Cc1c[c]cc(CCBr)c1 + hydrogen atom ([H]), 112.6
- C-H: Cc1[c]c(CCBr)ccc1 + hydrogen atom ([H]), 112.5
- C-C: methyl radical ([CH3]) + BrCCc1c[c]ccc1, 103.3
- C-C: Cc1c[c]ccc1 + [CH2]CBr, 100.8
- C-H: Cc1cccc(C[CH]Br)c1 + hydrogen atom ([H]), 99.4
- C-H: [CH2]c1cccc(CCBr)c1 + hydrogen atom ([H]), 89.7
- C-H: Cc1cccc([CH]CBr)c1 + hydrogen atom ([H]), 86.7
- C-C: [CH2]c1cccc(C)c1 + [CH2]Br, 78.0
- C-Br: [CH2]Cc1cccc(C)c1 + bromine atom ([Br]), 71.9

**Cc1cccc(CCC#N)c1**

- C-C: [CH2]Cc1cccc(C)c1 + [C]#N, 121.6
- C-H: Cc1[c]ccc(CCC#N)c1 + hydrogen atom ([H]), 112.9
- C-H: Cc1cc[c]c(CCC#N)c1 + hydrogen atom ([H]), 112.8
- C-H: Cc1c[c]cc(CCC#N)c1 + hydrogen atom ([H]), 112.6
- C-H: Cc1[c]c(CCC#N)ccc1 + hydrogen atom ([H]), 112.5
- C-C: Cc1c[c]ccc1 + [CH2]CC#N, 103.9
- C-C: methyl radical ([CH3]) + N#CCCc1c[c]ccc1, 103.5
- C-H: Cc1cccc(C[CH]C#N)c1 + hydrogen atom ([H]), 93.4
- C-H: [CH2]c1cccc(CCC#N)c1 + hydrogen atom ([H]), 89.8
- C-H: Cc1cccc([CH]CC#N)c1 + hydrogen atom ([H]), 89.3
- C-C: [CH2]c1cccc(C)c1 + [CH2]C#N, 71.3

**Cc1cccc(CCC(C)(C)C)c1**

- C-H: Cc1cc[c]c(CCC(C)(C)C)c1 + hydrogen atom ([H]), 112.8
- C-H: Cc1[c]ccc(CCC(C)(C)C)c1 + hydrogen atom ([H]), 112.7
- C-H: Cc1[c]c(CCC(C)(C)C)ccc1 + hydrogen atom ([H]), 112.3
- C-H: Cc1c[c]cc(CCC(C)(C)C)c1 + hydrogen atom ([H]), 112.3
- C-C: methyl radical ([CH3]) + CC(C)(C)CCc1c[c]ccc1, 102.9
- C-C: Cc1c[c]ccc1 + [CH2]CC(C)(C)C, 102.1
- C-H: [CH2]C(C)(C)CCc1cccc(C)c1 + hydrogen atom ([H]), 102.0
- C-H: Cc1cccc(C[CH]C(C)(C)C)c1 + hydrogen atom ([H]), 99.6
- C-H: [CH2]c1cccc(CCC(C)(C)C)c1 + hydrogen atom ([H]), 89.5
- C-H: Cc1cccc([CH]CC(C)(C)C)c1 + hydrogen atom ([H]), 86.8
- C-C: [CH2]Cc1cccc(C)c1 + tert-butyl radical (C[C](C)C), 86.5
- C-C: C[C](C)CCc1cccc(C)c1 + methyl radical ([CH3]), 86.2
- C-C: [CH2]c1cccc(C)c1 + [CH2]C(C)(C)C, 77.1